## Computed conformers (isolated molecules, atoms numbered as in the SMILES, hydrogens last, from a machine-learned potential, ±0.4 kJ/mol)

### FC(F)(F)O[C@H]1CCc2nccnc21

| conformer | shape | ΔE (kJ/mol) |
| --- | --- | --- |
| 1 | F1-C2-O5-C6 -176°; C2-O5-C6-C7 100° | 0.00 |
| 2 | F1-C2-O5-C6 59°; C2-O5-C6-C7 128° | 2.51 |
| 3 | F1-C2-O5-C6 78°; C2-O5-C6-C7 -180° | 2.71 |
| 4 | F1-C2-O5-C6 -71°; C2-O5-C6-C7 -73° | 9.78 |
| 5 | F1-C2-O5-C6 -27°; C2-O5-C6-C7 168° | 10.10 |

### FC(F)(F)OC1CCc2nccnc2CC1

| conformer | shape | ΔE (kJ/mol) |
| --- | --- | --- |
| 1 | F1-C2-O5-C6 -61°; C2-O5-C6-C7 122° | 0.00 |
| 2 | F1-C2-O5-C6 -38°; C2-O5-C6-C7 168° | 5.20 |
| 3 | F1-C2-O5-C6 -58°; C2-O5-C6-C7 103° | 10.66 |
| 4 | F1-C2-O5-C6 77°; C2-O5-C6-C7 -47° | 12.46 |
| 5 | F1-C2-O5-C6 47°; C2-O5-C6-C7 -167° | 13.91 |

### FC(F)(F)O[C@H]1CCc2nnoc21

| conformer | shape | ΔE (kJ/mol) |
| --- | --- | --- |
| 1 | F1-C2-O5-C6 55°; C2-O5-C6-C7 152° | 0.00 |
| 2 | F1-C2-O5-C6 -56°; C2-O5-C6-C7 93° | 0.90 |
| 3 | F1-C2-O5-C6 52°; C2-O5-C6-C7 -73° | 6.03 |